# Computed proton affinities (isolated molecules, 298.15 K, ±2 kJ/mol)

## Brc1cc(Cc2ccccc2)n[nH]1

ion formed: atom; proton affinity (kJ/mol)
Brc1cc(Cc2ccccc2)[nH+][nH]1: N; 920

## O=CC1COC(ON=O)C1

O=CC1C[OH+]C(ON=O)C1: O; 826
O=NOC1CC(C=[OH+])CO1: O; 812

## O=C1C=CCC(Br)C1

[OH+]=C1C=CCC(Br)C1: O; 843

## C=CC(CN(C)C)C(=O)NCBr

C=CC(C[NH+](C)C)C(=O)NCBr: N; 990